Geometry (computed, gas phase, Å, at the energy minimum)

Nc1ccc(C2=CC(=O)C=CC2=O)cc1, C12H9NO2:

Rotational constants (GHz): 1.489, 0.331, 0.279

24
C12H9NO2
N 3.2478 -2.2357 2.1813
C 2.2406 -1.5266 1.5378
C 0.9667 -2.0796 1.3860
C -0.0157 -1.3931 0.6925
C 0.2366 -0.1427 0.1192
C -0.8440 0.5735 -0.5742
C -2.1195 0.5451 -0.1296
C -3.2291 1.2114 -0.8255
O -4.3719 1.1531 -0.3988
C -2.9151 1.9663 -2.0553
C -1.6594 2.0251 -2.5127
C -0.5437 1.3329 -1.8293
O 0.5762 1.3792 -2.3059
C 1.5192 0.3975 0.2614
C 2.5008 -0.2779 0.9670
H 2.9308 -2.9210 2.8450
H 4.0000 -1.6754 2.5435
H 0.7533 -3.0561 1.8004
H -0.9896 -1.8481 0.5700
H -2.3859 0.0342 0.7861
H -3.7441 2.4545 -2.5480
H -1.3872 2.5644 -3.4093
H 1.7486 1.3575 -0.1740
H 3.4844 0.1613 1.0724

O=C1C=CC(=O)C(Br)=C1, C6H3BrO2:

Rotational constants (GHz): 2.173, 0.764, 0.565

12
C6H3BrO2
O 0.7463 2.4953 -0.6631
C 0.4051 1.3583 -0.3894
C 0.2323 0.3348 -1.4406
C -0.1343 -0.9152 -1.1326
C -0.3855 -1.3359 0.2631
O -0.7158 -2.4722 0.5279
C -0.2114 -0.2922 1.3165
Br -0.5272 -0.8300 3.0785
C 0.1539 0.9608 1.0114
H 0.4198 0.6555 -2.4554
H -0.2674 -1.6864 -1.8779
H 0.2843 1.7272 1.7616

O=C1C=CC(=O)C(C2CCC2)=C1, C10H10O2:

Rotational constants (GHz): 1.665, 0.675, 0.503

22
C10H10O2
O -1.9182 -2.9600 -1.5976
C -1.2349 -1.9501 -1.6375
C -0.5750 -1.5301 -2.8923
C 0.1667 -0.4166 -2.9357
C 0.3505 0.4301 -1.7382
O 1.0095 1.4543 -1.7975
C -0.2907 0.0057 -0.4604
C -0.0341 0.8719 0.7215
C -0.5250 0.4612 2.1241
C 0.7768 1.0650 2.6972
C 1.4071 0.9259 1.2951
C -1.0366 -1.1126 -0.4408
H -0.7297 -2.1669 -3.7521
H 0.6621 -0.0761 -3.8344
H -0.3490 1.8912 0.4912
H -1.4779 0.8582 2.4658
H -0.5247 -0.6225 2.2401
H 1.2537 0.5423 3.5218
H 0.6430 2.1114 2.9649
H 2.0572 1.7141 0.9288
H 1.9007 -0.0392 1.1786
H -1.5317 -1.4572 0.4571

O=C1C=CC(=O)C(CC(=O)O)=C1, C8H6O4:

Rotational constants (GHz): 1.918, 0.608, 0.517

18
C8H6O4
O -0.5861 -3.1265 1.7078
C -0.3642 -2.2961 0.8435
C -0.5817 -2.6043 -0.5856
C -0.3317 -1.6912 -1.5324
C 0.1775 -0.3500 -1.1848
O 0.4479 0.4665 -2.0480
C 0.3738 -0.0213 0.2526
C 0.8436 1.3644 0.5497
C -0.2203 2.3815 0.2126
O -1.3835 2.1383 0.0392
O 0.2919 3.6235 0.1614
C 0.1244 -0.9467 1.1904
H -0.9466 -3.5967 -0.8102
H -0.4775 -1.8835 -2.5860
H 1.7363 1.6060 -0.0250
H 1.0853 1.4718 1.6072
H -0.4454 4.2142 -0.0388
H 0.2563 -0.7496 2.2464

O=C1C=CC(=O)C(CO)=C1, C7H6O3:

Rotational constants (GHz): 2.497, 1.031, 0.758

16
C7H6O3
O 2.6478 1.8836 -0.1823
C 1.8062 1.0286 0.0325
C 2.1504 -0.2126 0.7599
C 1.2249 -1.1516 0.9947
C -0.1664 -0.9802 0.5336
O -1.0051 -1.8451 0.7411
C -0.5282 0.2662 -0.1890
C -1.9634 0.4022 -0.6117
O -2.3615 -0.6406 -1.4774
C 0.4113 1.1959 -0.4210
H 3.1778 -0.3085 1.0819
H 1.4407 -2.0712 1.5204
H -2.5961 0.4333 0.2800
H -2.0945 1.3348 -1.1559
H -2.3355 -1.4498 -0.9579
H 0.1919 2.1152 -0.9488

O=C1C=CC(=O)C(c2ccc(F)cc2)=C1, C12H7FO2:

Rotational constants (GHz): 1.494, 0.322, 0.274

22
C12H7FO2
O -0.5183 4.1117 -0.3869
C -0.8148 2.9554 -0.6395
C -1.9501 2.6346 -1.5268
C -2.2666 1.3617 -1.7908
C -1.5135 0.2306 -1.2061
O -1.8533 -0.9137 -1.4476
C -0.3544 0.5405 -0.3115
C 0.4024 -0.5636 0.3066
C 0.7349 -1.7180 -0.4091
C 1.4864 -2.7245 0.1812
C 1.8867 -2.5718 1.4963
F 2.6035 -3.5474 2.0721
C 1.5676 -1.4510 2.2405
C 0.8242 -0.4478 1.6343
C -0.0491 1.8326 -0.0728
H -2.4952 3.4731 -1.9370
H -3.0912 1.0842 -2.4325
H 0.4110 -1.8293 -1.4317
H 1.7593 -3.6170 -0.3612
H 1.8886 -1.3778 3.2684
H 0.5488 0.4269 2.2070
H 0.7931 2.1104 0.5471